## Interaction energies (computed, gas phase, molecules kept rigid in the shapes that they have in contact, zero with the same shapes far apart, ±0.4 kJ/mol)

### N#CC=C=C[SiH3] and hydrogen sulfide (S), Si···S

| distance (Å) | energy (kJ/mol) |
| --- | --- |
| 3.43 | -13.9 |
| 3.63 | -16.3 |
| 3.83 | -16.8 |
| 4.03 | -16.4 |
| 4.23 | -15.5 |
| 4.53 | -13.8 |
| 4.83 | -12.0 |
| 5.33 | -8.9 |
| 5.83 | -6.3 |
| 6.83 | -2.6 |
| 7.83 | -0.9 |
| 9.83 | 0.1 |

### OC[C@@H](O)Br and benzene (c1ccccc1), Br···C

| distance (Å) | energy (kJ/mol) |
| --- | --- |
| 3.52 | -11.3 |
| 3.72 | -18.7 |
| 3.92 | -20.4 |
| 4.12 | -19.4 |
| 4.32 | -17.2 |
| 4.62 | -13.6 |
| 4.92 | -10.5 |
| 5.42 | -6.6 |
| 5.92 | -4.2 |
| 6.92 | -2.0 |
| 7.92 | -1.0 |
| 9.92 | -0.4 |

### thiophene (c1ccsc1) and bromomethane (CBr), S···Br

| distance (Å) | energy (kJ/mol) |
| --- | --- |
| 3.74 | -8.2 |
| 3.94 | -12.9 |
| 4.14 | -14.0 |
| 4.34 | -13.3 |
| 4.54 | -11.9 |
| 4.84 | -9.5 |
| 5.14 | -7.2 |
| 5.64 | -4.5 |
| 6.14 | -2.8 |
| 7.14 | -1.2 |
| 8.14 | -0.6 |
| 10.14 | -0.2 |

### CC(=N)S and OC=O, N···H

| distance (Å) | energy (kJ/mol) |
| --- | --- |
| 1.32 | -19.3 |
| 1.52 | -57.9 |
| 1.72 | -66.1 |
| 1.92 | -61.7 |
| 2.12 | -53.1 |
| 2.42 | -39.4 |
| 2.72 | -28.3 |
| 3.22 | -16.2 |
| 3.72 | -9.6 |
| 4.72 | -3.8 |
| 5.72 | -1.7 |
| 7.72 | -0.6 |

### NC(=O)CCCl and acetylene (C#C), O···C

| distance (Å) | energy (kJ/mol) |
| --- | --- |
| 2.76 | -9.9 |
| 2.96 | -18.9 |
| 3.16 | -21.0 |
| 3.36 | -19.8 |
| 3.56 | -17.4 |
| 3.86 | -13.4 |
| 4.16 | -10.0 |
| 4.66 | -5.9 |
| 5.16 | -3.6 |
| 6.16 | -1.5 |
| 7.16 | -0.7 |
| 9.16 | -0.2 |

### C=C/C=N/SC and trimethylamine (CN(C)C), S···C

| distance (Å) | energy (kJ/mol) |
| --- | --- |
| 3.56 | -9.6 |
| 3.76 | -18.0 |
| 3.96 | -20.0 |
| 4.16 | -18.9 |
| 4.36 | -16.6 |
| 4.66 | -12.7 |
| 4.96 | -9.4 |
| 5.46 | -5.5 |
| 5.96 | -3.3 |
| 6.96 | -1.2 |
| 7.96 | -0.6 |
| 9.96 | -0.1 |